Calculated positions (Å) and forces (eV/Å, ±0.009), one bond to hydrogen stretched or pressed. Atoms in the order of the SMILES, hydrogens last

| molecule | bond | relaxed length (Å) | length (Å) | force on H, away from its neighbour (eV/Å) | energy above the relaxed shape (eV) |
| --- | --- | --- | --- | --- | --- |
| CC(C)(C)[C@H]1C[C@@H]1c1ccco1 | C3–H18 | 1.09 | 1.00 | 3.67 | 0.15 |

CC(C)(C)[C@H]1C[C@@H]1c1ccco1

| atom | x (Å) | y (Å) | z (Å) | Fx (eV/Å) | Fy (eV/Å) | Fz (eV/Å) |
| --- | --- | --- | --- | --- | --- | --- |
| C1 | -1.17 | -2.07 | 0.03 | -0.03 | -0.01 | 0.00 |
| C2 | -1.59 | -0.65 | -0.35 | 0.06 | 0.06 | -0.01 |
| C3 | -2.33 | -0.67 | -1.69 | 2.83 | 1.96 | -0.26 |
| C4 | -2.52 | -0.10 | 0.73 | 0.00 | -0.04 | -0.01 |
| C5 | -0.33 | 0.18 | -0.52 | 0.01 | 0.02 | 0.04 |
| C6 | -0.28 | 1.67 | -0.33 | 0.00 | 0.00 | -0.02 |
| C7 | 0.43 | 0.77 | 0.64 | 0.00 | -0.01 | 0.03 |
| C8 | 1.90 | 0.72 | 0.64 | 0.01 | -0.02 | 0.00 |
| C9 | 2.86 | 1.53 | 0.14 | 0.02 | 0.01 | -0.01 |
| C10 | 4.12 | 0.90 | 0.43 | -0.02 | 0.02 | 0.00 |
| C11 | 3.81 | -0.24 | 1.09 | -0.01 | -0.01 | -0.01 |
| O12 | 2.47 | -0.37 | 1.23 | -0.01 | 0.00 | 0.01 |
| H13 | -0.64 | -2.08 | 0.98 | 0.00 | 0.00 | 0.01 |
| H14 | -0.51 | -2.49 | -0.73 | 0.01 | 0.00 | -0.01 |
| H15 | -2.04 | -2.72 | 0.12 | 0.01 | 0.00 | 0.00 |
| H16 | -1.70 | -1.09 | -2.47 | 0.06 | 0.05 | 0.00 |
| H17 | -2.62 | 0.34 | -1.98 | 0.07 | 0.01 | 0.00 |
| H18 | -3.16 | -1.23 | -1.62 | -3.03 | -2.06 | 0.25 |
| H19 | -2.89 | 0.89 | 0.48 | 0.00 | 0.03 | 0.00 |
| H20 | -2.05 | -0.06 | 1.70 | 0.00 | 0.00 | 0.00 |
| H21 | -3.39 | -0.76 | 0.81 | 0.00 | 0.00 | 0.00 |
| H22 | 0.31 | -0.19 | -1.31 | 0.00 | 0.00 | -0.01 |
| H23 | -1.16 | 2.18 | 0.03 | 0.01 | 0.00 | 0.00 |
| H24 | 0.33 | 2.24 | -1.02 | -0.01 | 0.00 | 0.01 |
| H25 | -0.02 | 0.67 | 1.62 | 0.00 | 0.00 | -0.01 |
| H26 | 2.71 | 2.47 | -0.37 | 0.00 | 0.00 | 0.00 |
| H27 | 5.10 | 1.25 | 0.19 | 0.01 | 0.00 | 0.00 |
| H28 | 4.41 | -1.03 | 1.52 | 0.01 | 0.00 | 0.01 |